## Proton affinities, computed (isolated molecules, 298.15 K, from a machine-learned potential, ±2 kJ/mol)

### COc1cnc(O)nc1

{"ion_formed": "COc1cnc(O)[nH+]c1", "atom": "N", "proton_affinity_kj_per_mol": 913}
{"ion_formed": "COc1cnc([OH2+])nc1", "atom": "O", "proton_affinity_kj_per_mol": 752}
{"ion_formed": "C[OH+]c1cnc(O)nc1", "atom": "O", "proton_affinity_kj_per_mol": 740}

### COc1cnc(S)nc1

{"ion_formed": "COc1cnc(S)[nH+]c1", "atom": "N", "proton_affinity_kj_per_mol": 905}
{"ion_formed": "C[OH+]c1cnc(S)nc1", "atom": "O", "proton_affinity_kj_per_mol": 735}